# Electron affinities of radicals (calculated, isolated molecules, 298.15 K, ±3 kJ/mol)

{"radical": "O=C([N]COCCc1ccc(OC(F)(F)F)cc1)c1cccnc1", "anion": "O=C([N-]COCCc1ccc(OC(F)(F)F)cc1)c1cccnc1", "electron_affinity_kj_per_mol": 339.5}